Isomers of C4H7FO, calculated (gas phase, 298.15 K, from a machine-learned potential, ±0.7 kJ/mol)

isomer: enthalpy above the lowest of these (kJ/mol)
- COC/C=C/F: 0
- COC/C=C\F: 0